## Calculated conformers of CC(=O)NCOC[S@@](C)=O (isolated molecules, atoms numbered as in the SMILES, hydrogens last, machine-learned potential, ±0.1 kcal/mol)

conformer,shape,relative energy (kcal/mol)
1,C1-C2-N4-C5 -172°; C2-N4-C5-O6 88°; N4-C5-O6-C7 84°; C5-O6-C7-S8 -83°; O6-C7-S8-C9 -44°; hydrogen bond N4-H···O10 1.92 Å,0.00
2,C1-C2-N4-C5 170°; C2-N4-C5-O6 -101°; N4-C5-O6-C7 54°; C5-O6-C7-S8 -106°; O6-C7-S8-C9 -56°; hydrogen bond N4-H···O10 2.19 Å,0.29
3,C1-C2-N4-C5 -171°; C2-N4-C5-O6 95°; N4-C5-O6-C7 -63°; C5-O6-C7-S8 111°; O6-C7-S8-C9 -179°,1.56
4,C1-C2-N4-C5 22°; C2-N4-C5-O6 72°; N4-C5-O6-C7 95°; C5-O6-C7-S8 -73°; O6-C7-S8-C9 -49°; hydrogen bond N4-H···O10 2.02 Å,2.69